Conformers of CCC(=S)COC(F)(F)F, calculated (isolated molecules, atoms numbered as in the SMILES, hydrogens last, ±0.4 kJ/mol)

| conformer | shape | energy above the lowest (kJ/mol) |
| --- | --- | --- |
| 1 | C1-C2-C3-S4 -111°; C2-C3-C5-O6 33°; C3-C5-O6-C7 -168°; C5-O6-C7-F8 -58° | 0.0 |
| 2 | C1-C2-C3-S4 113°; C2-C3-C5-O6 -30°; C3-C5-O6-C7 -91°; C5-O6-C7-F8 56° | 0.3 |
| 3 | C1-C2-C3-S4 90°; C2-C3-C5-O6 31°; C3-C5-O6-C7 -161°; C5-O6-C7-F8 -177° | 2.6 |
| 4 | C1-C2-C3-S4 83°; C2-C3-C5-O6 37°; C3-C5-O6-C7 100°; C5-O6-C7-F8 -173° | 4.3 |
| 5 | C1-C2-C3-S4 -87°; C2-C3-C5-O6 -173°; C3-C5-O6-C7 101°; C5-O6-C7-F8 68° | 7.0 |